Vibrations, computed (gas phase, harmonic):

O=C(CB(O)O)O/N=C/[N+](=O)[O-], C3H5BN2O6

Frequencies (harmonic, cm-1): 19, 24, 69, 77, 99, 110, 188, 236, 290, 310, 352, 416, 420, 495, 563, 590, 619, 720, 739, 751, 778, 812, 880, 923, 927, 995, 1034, 1037, 1092, 1110, 1174, 1279, 1297, 1382, 1391, 1440, 1470, 1612, 1677, 1834, 3039, 3129, 3222, 3746, 3854
Zero-point energy: 288 kJ/mol
Entropy at 298.15 K (vibrations below 60 cm^-1 counted as 60): 463.3 J/(mol K)
Rotational constants (GHz): 3.527, 0.305, 0.286

O=C(CB(O)O)O/N=C/c1ccccc1, C9H10BNO4

Frequencies (harmonic, cm-1): 17, 23, 52, 64, 89, 100, 164, 199, 216, 268, 326, 347, 401, 408, 421, 468, 517, 519, 589, 623, 626, 647, 703, 758, 770, 772, 807, 862, 863, 886, 936, 953, 985, 992, 995, 1013, 1018, 1034, 1049, 1102, 1115, 1129, 1176, 1177, 1197, 1239, 1313, 1331, 1358, 1375, 1394, 1442, 1465, 1484, 1534, 1624, 1653, 1672, 1798, 3039, 3124, 3130, 3178, 3188, 3199, 3208, 3214, 3702, 3855
Zero-point energy: 496 kJ/mol
Entropy at 298.15 K (vibrations below 60 cm^-1 counted as 60): 500.6 J/(mol K)
Rotational constants (GHz): 2.439, 0.184, 0.174

O=C(CBr)O/N=C/[SiH3], C3H6BrNO2Si

Frequencies (harmonic, cm-1): 39, 73, 86, 123, 130, 164, 247, 304, 363, 485, 537, 607, 650, 654, 766, 788, 877, 913, 927, 943, 964, 967, 978, 1128, 1244, 1278, 1336, 1461, 1626, 1828, 2268, 2272, 2298, 3095, 3138, 3219
Zero-point energy: 232 kJ/mol
Entropy at 298.15 K (vibrations below 60 cm^-1 counted as 60): 425.2 J/(mol K)
Rotational constants (GHz): 1.520, 0.631, 0.469

O=C(CC(F)(F)F)O/N=C/Cl, C4H3ClF3NO2

Frequencies (harmonic, cm-1): 40, 80, 81, 96, 125, 165, 272, 298, 332, 359, 368, 522, 527, 539, 575, 636, 710, 875, 884, 920, 941, 943, 1008, 1127, 1157, 1225, 1303, 1316, 1320, 1427, 1444, 1636, 1862, 3102, 3152, 3189
Zero-point energy: 207 kJ/mol
Entropy at 298.15 K (vibrations below 60 cm^-1 counted as 60): 438.8 J/(mol K)
Rotational constants (GHz): 2.040, 0.371, 0.333

O=C(CC(F)(F)F)O/N=C/OC(F)(F)F, C5H3F6NO3

Frequencies (harmonic, cm-1): 22, 38, 48, 64, 107, 114, 136, 173, 190, 289, 331, 332, 345, 360, 466, 509, 522, 526, 546, 574, 603, 631, 641, 712, 799, 871, 881, 915, 941, 957, 1036, 1121, 1157, 1199, 1230, 1262, 1274, 1307, 1312, 1320, 1366, 1428, 1444, 1704, 1864, 3101, 3151, 3217
Zero-point energy: 258 kJ/mol
Entropy at 298.15 K (vibrations below 60 cm^-1 counted as 60): 500.7 J/(mol K)
Rotational constants (GHz): 1.154, 0.258, 0.228

O=C(CC(F)(F)F)O/N=C\c1ccc(F)cc1, C10H7F4NO2

Frequencies (harmonic, cm-1): 16, 28, 50, 60, 108, 112, 138, 152, 176, 238, 298, 335, 359, 404, 420, 421, 493, 503, 524, 530, 574, 585, 586, 641, 683, 728, 733, 824, 831, 856, 858, 876, 921, 937, 942, 972, 989, 994, 1034, 1123, 1136, 1154, 1187, 1215, 1229, 1280, 1307, 1316, 1327, 1334, 1380, 1427, 1443, 1448, 1549, 1632, 1654, 1681, 1849, 3104, 3154, 3159, 3186, 3218, 3222, 3266
Zero-point energy: 424 kJ/mol
Entropy at 298.15 K (vibrations below 60 cm^-1 counted as 60): 518.2 J/(mol K)
Rotational constants (GHz): 1.631, 0.149, 0.140